## Calculated reaction enthalpies from bond strengths (gas phase, 298.15 K, bond dissociation enthalpies in kcal/mol, ±0.5 kcal/mol)

NC1CCCC(S)O1 + chlorine, ClCl -> hydrogen chloride, Cl + NC1CCC(Cl)C(S)O1
Broken: H-C in NC1CCCC(S)O1 98.9, Cl-Cl in chlorine, ClCl 57.8
Formed: H-Cl in hydrogen chloride, Cl 103.0, C-Cl in NC1CCC(Cl)C(S)O1 83.2
ΔH = 156.7 - 186.2 = -29.5 kcal/mol

C#CC=CCNC(C)=O + hydrogen bromide, Br -> CC(=O)NCC=CBr + acetylene, C#C
Broken: C-C in C#CC=CCNC(C)=O 138.7, Br-H in hydrogen bromide, Br 87.2
Formed: C-Br in CC(=O)NCC=CBr 80.6, C-H in acetylene, C#C 133.2
ΔH = 225.9 - 213.8 = 12.1 kcal/mol

C=CCC(C=C)NC=CCO + chlorine, ClCl -> C=CCC(C=C)NC=CC(O)Cl + hydrogen chloride, Cl
Broken: C-H in C=CCC(C=C)NC=CCO 81.6, Cl-Cl in chlorine, ClCl 57.8
Formed: C-Cl in C=CCC(C=C)NC=CC(O)Cl 69.8, H-Cl in hydrogen chloride, Cl 103.0
ΔH = 139.4 - 172.8 = -33.4 kcal/mol

O=C(O)c1ccnc(C(F)(F)F)c1 + methane, C -> CC(=O)c1ccnc(C(F)(F)F)c1 + water, O
Broken: C-O in O=C(O)c1ccnc(C(F)(F)F)c1 110.0, C-H in methane, C 104.7
Formed: C-C in CC(=O)c1ccnc(C(F)(F)F)c1 86.2, O-H in water, O 118.6
ΔH = 214.7 - 204.8 = 9.9 kcal/mol

Nc1ccc(F)o1 + hydrogen fluoride, F -> NF + 2-fluorofuran, Fc1ccco1
Broken: N-C in Nc1ccc(F)o1 111.1, F-H in hydrogen fluoride, F 136.3
Formed: N-F in NF 69.7, C-H in 2-fluorofuran, Fc1ccco1 121.1
ΔH = 247.4 - 190.8 = 56.6 kcal/mol